**Vibrations (calculated, isolated molecules, harmonic)**

CC(=O)N[C@@H]1CN(N(C)C)CCO1, C8H17N3O2

Vibrational wavenumbers, cm⁻¹: 38, 51, 60, 77, 113, 145, 205, 226, 248, 276, 282, 302, 325, 383, 429, 444, 489, 508, 522, 543, 574, 626, 671, 704, 802, 868, 910, 924, 936, 993, 1015, 1041, 1045, 1054, 1059, 1107, 1115, 1116, 1150, 1176, 1182, 1215, 1244, 1252, 1264, 1277, 1301, 1327, 1355, 1365, 1392, 1405, 1408, 1423, 1438, 1460, 1479, 1486, 1490, 1495, 1503, 1505, 1507, 1511, 1520, 1534, 1760, 2963, 2972, 2979, 2985, 3024, 3055, 3085, 3090, 3091, 3118, 3122, 3134, 3134, 3138, 3141, 3155, 3637
Zero-point energy: 690.7 kJ/mol
Entropy at 298.15 K (vibrations below 60 cm^-1 counted as 60): 488.0 J/(mol K)
Rotational constants (GHz): 1.493, 0.446, 0.404

N#C[C@@H]1CCCCC[C@@H]1S, C8H13NS

Vibrational wavenumbers, cm⁻¹: 92, 120, 128, 145, 225, 249, 266, 288, 312, 347, 386, 447, 486, 611, 637, 710, 765, 783, 826, 866, 920, 927, 949, 971, 1027, 1038, 1082, 1089, 1154, 1173, 1185, 1224, 1252, 1268, 1281, 1305, 1328, 1339, 1362, 1376, 1390, 1396, 1406, 1416, 1488, 1490, 1494, 1506, 1515, 2287, 2690, 3022, 3029, 3037, 3042, 3046, 3050, 3066, 3073, 3077, 3087, 3091, 3096
Zero-point energy: 518.8 kJ/mol
Entropy at 298.15 K (vibrations below 60 cm^-1 counted as 60): 412.3 J/(mol K)
Rotational constants (GHz): 1.600, 0.928, 0.768

N#Cc1ccc(CSCCCl)cc1, C10H10ClNS

Vibrational wavenumbers, cm⁻¹: 17, 29, 64, 78, 107, 138, 160, 222, 243, 292, 331, 345, 407, 417, 485, 548, 559, 653, 681, 723, 742, 750, 756, 786, 840, 852, 854, 893, 974, 990, 996, 1040, 1069, 1123, 1147, 1171, 1198, 1219, 1230, 1242, 1277, 1306, 1320, 1329, 1347, 1442, 1472, 1478, 1495, 1546, 1613, 1659, 2281, 3062, 3067, 3097, 3115, 3123, 3163, 3179, 3188, 3210, 3211
Zero-point energy: 462.7 kJ/mol
Entropy at 298.15 K (vibrations below 60 cm^-1 counted as 60): 482.9 J/(mol K)
Rotational constants (GHz): 0.890, 0.323, 0.258

CC[C@@]1(C)OCC[C@@H]1C(=O)OC, C9H16O3

Vibrational wavenumbers, cm⁻¹: 33, 51, 104, 113, 147, 160, 204, 226, 230, 256, 274, 290, 332, 358, 396, 427, 516, 572, 617, 666, 770, 782, 806, 879, 898, 910, 953, 971, 1005, 1021, 1043, 1070, 1080, 1106, 1145, 1166, 1184, 1185, 1207, 1223, 1238, 1254, 1264, 1309, 1322, 1334, 1385, 1391, 1405, 1412, 1418, 1478, 1483, 1495, 1497, 1498, 1505, 1509, 1511, 1515, 1535, 1794, 3000, 3036, 3040, 3043, 3064, 3076, 3079, 3086, 3106, 3114, 3118, 3127, 3132, 3134, 3146, 3179
Zero-point energy: 642.5 kJ/mol
Entropy at 298.15 K (vibrations below 60 cm^-1 counted as 60): 468.1 J/(mol K)
Rotational constants (GHz): 1.374, 0.735, 0.610